A relaxed molecule: calculated positions (Å); atoms in the order of the SMILES, hydrogens last

**COc1ccc(/C=C(\O)CS(C)(=O)=O)cc1**

30
COc1ccc(/C=C(\O)CS(C)(=O)=O)cc1
C -1.535 -0.101 5.231
O -0.561 0.745 4.652
C -0.230 0.505 3.356
C 0.742 1.346 2.811
C 1.143 1.174 1.501
C 0.598 0.168 0.686
C 1.084 0.063 -0.687
C 0.691 -0.766 -1.668
O -0.275 -1.706 -1.491
C 1.346 -0.734 -3.016
S 0.189 -0.468 -4.345
C -0.549 1.091 -3.978
O -0.827 -1.483 -4.201
O 0.914 -0.362 -5.573
C -0.374 -0.664 1.250
C -0.787 -0.500 2.570
H -1.651 0.234 6.256
H -2.492 -0.016 4.711
H -1.210 -1.142 5.221
H 1.166 2.121 3.431
H 1.900 1.831 1.091
H 1.888 0.740 -0.947
H -0.626 -1.956 -2.361
H 1.791 -1.699 -3.274
H 2.108 0.039 -3.078
H -1.028 1.039 -3.005
H 0.218 1.860 -4.004
H -1.282 1.258 -4.763
H -0.812 -1.450 0.658
H -1.538 -1.165 2.967

Double bonds: C7=C8, S11=O13, S11=O14
Aromatic bonds: C3:C4, C3:C16, C4:C5, C5:C6, C6:C15, C15:C16

Angles: C1–O2–C3 117°, O2–C3–C4 116°, O2–C3–C16 125°, C4–C3–C16 120°, C3–C4–C5 120°, C4–C5–C6 122°, C5–C6–C7 118°, C5–C6–C15 118°, C7–C6–C15 125°, C6–C7–C8 129°, C7–C8–O9 123°, C7–C8–C10 121°, O9–C8–C10 116°, C8–C10–S11 113°, C10–S11–C12 104°, C10–S11–O13 106°, C10–S11–O14 109°, C12–S11–O13 108°, C12–S11–O14 109°, O13–S11–O14 120°, C6–C15–C16 121°, C3–C16–C15 120°

C7=C8 Z: C6 and O9 on the same side